# Conformers of NC(=O)CNC(=O)CCc1ccccc1, calculated (isolated molecules, atoms numbered as in the SMILES, hydrogens last, ±0.4 kJ/mol)

conformer  shape                                                                                                                     ΔE (kJ/mol)
1          H16-N1-C2-O3 -5°; N1-C2-C4-N5 -74°; C2-C4-N5-C6 78°; C4-N5-C6-O7 5°; N5-C6-C8-C9 88°; hydrogen bond N1-H···O7 2.01 Å      0.0
2          H16-N1-C2-O3 -12°; N1-C2-C4-N5 -68°; C2-C4-N5-C6 84°; C4-N5-C6-O7 3°; N5-C6-C8-C9 136°; hydrogen bond N1-H···O7 2.09 Å    2.0
3          H16-N1-C2-O3 -9°; N1-C2-C4-N5 -67°; C2-C4-N5-C6 84°; C4-N5-C6-O7 0°; N5-C6-C8-C9 138°; hydrogen bond N1-H···O7 2.06 Å     2.1
4          H16-N1-C2-O3 -173°; N1-C2-C4-N5 -70°; C2-C4-N5-C6 83°; C4-N5-C6-O7 -2°; N5-C6-C8-C9 133°; hydrogen bond N1-H···O7 2.04 Å  7.5
5          H16-N1-C2-O3 4°; N1-C2-C4-N5 67°; C2-C4-N5-C6 -82°; C4-N5-C6-O7 1°; N5-C6-C8-C9 175°; hydrogen bond N1-H···O7 2.03 Å      9.0